# Reaction thermochemistry (computed, isolated molecules, 298.15 K, ±0.6 kcal/mol)

reaction,type,reaction enthalpy (kcal/mol),Gibbs energy of reaction (kcal/mol),log10 K
CC(=C=O)c1ccco1 + O[N+](=O)[O-] = CC(=C=O)c1occc1[N+](=O)[O-] + O,nitration of the aromatic ring with nitric acid,-25.8,-24.0,17.6
CC(=C=O)c1ccco1 + ClCl = CC(=C=O)c1occc1Cl + Cl,chlorination of the aromatic ring,-25.7,-24.9,18.3
CC(=C=O)c1ccco1 + ClCl = O=C=C(CCl)c1ccco1 + Cl,chlorination of a saturated carbon,-26.9,-26.3,19.3
CC(=C=O)c1ccco1 + C = CC + O=C=Cc1ccco1,exchange of groups with methane,3.8,3.1,-2.3
CC(=C=O)c1ccco1 + ClCl = CC(=C=O)c1ccc(Cl)o1 + Cl,chlorination of the aromatic ring,-26.3,-25.8,18.9
CC(=C=O)c1ccco1 + O[N+](=O)[O-] = CC(=C=O)c1ccc([N+](=O)[O-])o1 + O,nitration of the aromatic ring with nitric acid,-26.1,-24.7,18.1